**Bond dissociation enthalpies (calculated, gas phase, 298.15 K, from a machine-learned potential, ±0.4 kcal/mol)**

**C=C=CCS(C)(=O)=O**

bond: radicals formed, bond dissociation enthalpy (kcal/mol)
C-C: [CH]=C=C + [CH2]S(C)(=O)=O, 83.2
C-S: [CH2]C=C=C + C[S](=O)=O, 59.8
C-S: C=C=CC[S](=O)=O + methyl radical ([CH3]), 72.4
C-H: [CH]=C=CCS(C)(=O)=O + hydrogen atom ([H]), 89.9
C-H: C=C=[C]CS(C)(=O)=O + hydrogen atom ([H]), 90.5
C-H: C=C=C[CH]S(C)(=O)=O + hydrogen atom ([H]), 89.2
C-H: [CH2]S(=O)(=O)CC=C=C + hydrogen atom ([H]), 104.7

**C=C=CCS(C)=O**

C-C: [CH]=C=C + [CH2]S(C)=O, 80.1
C-S: [CH2]C=C=C + C[S]=O, 41.9
C-S: C=C=CC[S]=O + methyl radical ([CH3]), 55.3
C-H: [CH]=C=CCS(C)=O + hydrogen atom ([H]), 89.5
C-H: C=C=[C]CS(C)=O + hydrogen atom ([H]), 88.7
C-H: C=C=C[CH]S(C)=O + hydrogen atom ([H]), 87.4
C-H: [CH2]S(=O)CC=C=C + hydrogen atom ([H]), 101.7

**C=C=CCSC**

C-C: [CH]=C=C + [CH2]SC, 72.7
C-S: [CH2]C=C=C + C[S], 61.0
C-S: C=C=CC[S] + methyl radical ([CH3]), 75.0
C-H: [CH]=C=CCSC + hydrogen atom ([H]), 89.7
C-H: C=C=[C]CSC + hydrogen atom ([H]), 89.5
C-H: C=C=C[CH]SC + hydrogen atom ([H]), 84.4
C-H: [CH2]SCC=C=C + hydrogen atom ([H]), 94.2

**C=C=CC[N+](=O)[O-]**

C-C: [CH]=C=C + [CH2][N+](=O)[O-], 79.0
C-H: [CH]=C=CC[N+](=O)[O-] + hydrogen atom ([H]), 90.8
C-H: C=C=[C]C[N+](=O)[O-] + hydrogen atom ([H]), 92.3
C-H: C=C=C[CH][N+](=O)[O-] + hydrogen atom ([H]), 84.8
C-N: [CH2]C=C=C + O=[N+][O-], 47.5

**C=C=CC[Si](C)(C)C**

C-C: [CH]=C=C + [CH2][Si](C)(C)C, 78.0
C-Si: [CH2]C=C=C + C[Si](C)C, 78.7
C-Si: C=C=CC[Si](C)C + methyl radical ([CH3]), 92.6
C-H: [CH]=C=CC[Si](C)(C)C + hydrogen atom ([H]), 88.3
C-H: C=C=[C]C[Si](C)(C)C + hydrogen atom ([H]), 85.6
C-H: C=C=C[CH][Si](C)(C)C + hydrogen atom ([H]), 86.7
C-H: [CH2][Si](C)(C)CC=C=C + hydrogen atom ([H]), 101.3

**C=C=CCc1ccco1**

C-C: [CH]=C=C + [CH2]c1ccco1, 63.9
C-C: [CH2]C=C=C + [c]1ccco1, 98.9
C-H: [CH]=C=CCc1ccco1 + hydrogen atom ([H]), 90.4
C-H: C=C=[C]Cc1ccco1 + hydrogen atom ([H]), 88.9
C-H: C=C=C[CH]c1ccco1 + hydrogen atom ([H]), 77.4
C-H: C=C=CCc1[c]cco1 + hydrogen atom ([H]), 120.2
C-H: C=C=CCc1c[c]co1 + hydrogen atom ([H]), 119.7
C-H: C=C=CCc1cc[c]o1 + hydrogen atom ([H]), 119.7

**C=C=CCc1cccs1**

C-C: [CH]=C=C + [CH2]c1cccs1, 64.6
C-C: [CH2]C=C=C + [c]1cccs1, 94.8
C-H: [CH]=C=CCc1cccs1 + hydrogen atom ([H]), 90.2
C-H: C=C=[C]Cc1cccs1 + hydrogen atom ([H]), 89.5
C-H: C=C=C[CH]c1cccs1 + hydrogen atom ([H]), 76.8
C-H: C=C=CCc1[c]ccs1 + hydrogen atom ([H]), 115.3
C-H: C=C=CCc1c[c]cs1 + hydrogen atom ([H]), 115.2
C-H: C=C=CCc1cc[c]s1 + hydrogen atom ([H]), 117.5

**C=CC=C=CC**

C-C: vinyl radical ([CH]=C) + [CH]=C=CC, 93.5
C-C: [CH]=C=CC=C + methyl radical ([CH3]), 73.2
C-H: [CH]=CC=C=CC + hydrogen atom ([H]), 111.9
C-H: C=[C]C=C=CC + hydrogen atom ([H]), 104.7
C-H: C=C[C]=C=CC + hydrogen atom ([H]), 85.9
C-H: C=CC=C=[C]C + hydrogen atom ([H]), 80.8
C-H: [CH2]C=C=CC=C + hydrogen atom ([H]), 89.3